Bond strengths (computed, gas phase, 298.15 K, machine-learned potential, ±0.5 kcal/mol):

COc1nccc([N+](=O)[O-])n1:

| bond | radicals formed | bond dissociation enthalpy (kcal/mol) |
| --- | --- | --- |
| C-H | COc1nc[c]c([N+](=O)[O-])n1 + hydrogen atom, [H] | 118.2 |
| C-O | methoxy radical, C[O] + O=[N+]([O-])c1ccn[c]n1 | 109.8 |
| C-H | COc1n[c]cc([N+](=O)[O-])n1 + hydrogen atom, [H] | 107.9 |
| C-H | [CH2]Oc1nccc([N+](=O)[O-])n1 + hydrogen atom, [H] | 99.5 |
| C-O | methyl radical, [CH3] + [O]c1nccc([N+](=O)[O-])n1 | 83.3 |
| C-N | COc1n[c]ccn1 + O=[N+][O-] | 64.0 |

C#CCC1C=C([Si](C)(C)C)C1:

| bond | radicals formed | bond dissociation enthalpy (kcal/mol) |
| --- | --- | --- |
| C-H | [C]#CCC1C=C([Si](C)(C)C)C1 + hydrogen atom, [H] | 133.1 |
| C-C | [C]#C + [CH2]C1C=C([Si](C)(C)C)C1 | 124.8 |
| C-H | C#CCC1[C]=C([Si](C)(C)C)C1 + hydrogen atom, [H] | 110.1 |
| C-Si | C#CCC1C=[C]C1 + C[Si](C)C | 103.9 |
| C-H | C#CCC1C=C([Si]([CH2])(C)C)C1 + hydrogen atom, [H] | 101.3 |
| C-H | C#CCC1[CH]C([Si](C)(C)C)=C1 + hydrogen atom, [H] | 91.9 |
| C-Si | C#CCC1C=C([Si](C)C)C1 + methyl radical, [CH3] | 91.1 |
| C-H | C#C[CH]C1C=C([Si](C)(C)C)C1 + hydrogen atom, [H] | 88.6 |
| C-H | C#CC[C]1C=C([Si](C)(C)C)C1 + hydrogen atom, [H] | 88.6 |
| C-C | C#C[CH2] + C[Si](C)(C)C1=C[CH]C1 | 68.7 |

C=Cc1ccc2cccc(CC)c2c1:

| bond | radicals formed | bond dissociation enthalpy (kcal/mol) |
| --- | --- | --- |
| C-C | vinyl radical, [CH]=C + CCc1cccc2cc[c]cc12 | 116.6 |
| C-H | C=Cc1ccc2[c]ccc(CC)c2c1 + hydrogen atom, [H] | 113.3 |
| C-H | C=Cc1c[c]c2cccc(CC)c2c1 + hydrogen atom, [H] | 112.8 |
| C-H | C=Cc1ccc2c[c]cc(CC)c2c1 + hydrogen atom, [H] | 112.7 |
| C-H | C=Cc1ccc2cc[c]c(CC)c2c1 + hydrogen atom, [H] | 112.4 |
| C-H | C=Cc1[c]cc2cccc(CC)c2c1 + hydrogen atom, [H] | 112.3 |
| C-H | C=Cc1[c]c2c(CC)cccc2cc1 + hydrogen atom, [H] | 112.2 |
| C-H | [CH]=Cc1ccc2cccc(CC)c2c1 + hydrogen atom, [H] | 110.9 |
| C-H | C=[C]c1ccc2cccc(CC)c2c1 + hydrogen atom, [H] | 102.5 |
| C-C | C=Cc1ccc2ccc[c]c2c1 + ethyl radical, [CH2]C | 102.2 |
| C-H | [CH2]Cc1cccc2ccc(C=C)cc12 + hydrogen atom, [H] | 101.3 |
| C-H | C=Cc1ccc2cccc([CH]C)c2c1 + hydrogen atom, [H] | 86.6 |
| C-C | [CH2]c1cccc2ccc(C=C)cc12 + methyl radical, [CH3] | 76.1 |

CCC=NCC(C)=O:

| bond | radicals formed | bond dissociation enthalpy (kcal/mol) |
| --- | --- | --- |
| C-H | [CH2]CC=NCC(C)=O + hydrogen atom, [H] | 102.4 |
| C-H | CC[C]=NCC(C)=O + hydrogen atom, [H] | 97.5 |
| C-H | [CH2]C(=O)CN=CCC + hydrogen atom, [H] | 95.8 |
| C-C | ethyl radical, [CH2]C + [CH]=NCC(C)=O | 91.0 |
| C-H | C[CH]C=NCC(C)=O + hydrogen atom, [H] | 87.0 |
| C-C | CCC=NC[C]=O + methyl radical, [CH3] | 85.8 |
| C-H | CCC=N[CH]C(C)=O + hydrogen atom, [H] | 81.5 |
| C-C | methyl radical, [CH3] + [CH2]C=NCC(C)=O | 78.9 |
| C-C | [CH2]N=CCC + acetyl radical, C[C]=O | 71.8 |
| C-N | CCC=[N] + [CH2]C(C)=O | 68.8 |